## Conformers (computed, gas phase, atoms numbered as in the SMILES, hydrogens last, ±0.1 kcal/mol)

### CC(=O)[C@H]1CC[C@@H](Br)C[C@H]1N

{"conformer": "1", "shape": "C1-C2-C4-C5 81°; C9-C10-N11-H24 52°; C2 on C4 axial; Br8 on C7 equatorial; N11 on C10 equatorial", "relative_energy_kcal_per_mol": 0.00}
{"conformer": "2", "shape": "C1-C2-C4-C5 56°; C9-C10-N11-H24 -172°; C2 on C4 axial; Br8 on C7 equatorial; N11 on C10 equatorial; hydrogen bond N11-H···O3 2.25 Å", "relative_energy_kcal_per_mol": 0.98}
{"conformer": "3", "shape": "C1-C2-C4-C5 77°; C9-C10-N11-H24 -175°; C2 on C4 axial; Br8 on C7 equatorial; N11 on C10 equatorial", "relative_energy_kcal_per_mol": 1.21}
{"conformer": "4", "shape": "C1-C2-C4-C5 -176°; C9-C10-N11-H24 -58°; C2 on C4 equatorial; Br8 on C7 axial; N11 on C10 axial", "relative_energy_kcal_per_mol": 1.27}
{"conformer": "5", "shape": "C1-C2-C4-C5 130°; C9-C10-N11-H24 -47°; C2 on C4 axial; Br8 on C7 equatorial; N11 on C10 equatorial", "relative_energy_kcal_per_mol": 1.59}

### CC(=O)[C@H]1CC[C@@H](Br)C[C@@H]1N

{"conformer": "1", "shape": "C1-C2-C4-C5 79°; C9-C10-N11-H24 50°; C2 on C4 equatorial; Br8 on C7 axial; N11 on C10 equatorial", "relative_energy_kcal_per_mol": 0.00}
{"conformer": "2", "shape": "C1-C2-C4-C5 -82°; C9-C10-N11-H24 -60°; C2 on C4 equatorial; Br8 on C7 axial; N11 on C10 equatorial", "relative_energy_kcal_per_mol": 0.78}
{"conformer": "3", "shape": "C1-C2-C4-C5 81°; C9-C10-N11-H24 173°; C2 on C4 equatorial; Br8 on C7 axial; N11 on C10 equatorial", "relative_energy_kcal_per_mol": 1.11}
{"conformer": "4", "shape": "C1-C2-C4-C5 51°; C9-C10-N11-H24 57°; C2 on C4 axial; Br8 on C7 equatorial; N11 on C10 axial", "relative_energy_kcal_per_mol": 1.82}
{"conformer": "5", "shape": "C1-C2-C4-C5 -73°; C9-C10-N11-H24 174°; C2 on C4 equatorial; Br8 on C7 axial; N11 on C10 equatorial", "relative_energy_kcal_per_mol": 1.91}

### FC(F)(F)O[C@H]1N[C@@H]1CCl

{"conformer": "1", "shape": "F1-C2-O5-C6 -179°; C2-O5-C6-N7 94°; N7-C8-C9-Cl10 -39°", "relative_energy_kcal_per_mol": 0.00}
{"conformer": "2", "shape": "F1-C2-O5-C6 61°; C2-O5-C6-N7 -158°; N7-C8-C9-Cl10 -39°", "relative_energy_kcal_per_mol": 0.12}
{"conformer": "3", "shape": "F1-C2-O5-C6 64°; C2-O5-C6-N7 -160°; N7-C8-C9-Cl10 -157°", "relative_energy_kcal_per_mol": 0.65}
{"conformer": "4", "shape": "F1-C2-O5-C6 62°; C2-O5-C6-N7 -163°; N7-C8-C9-Cl10 83°", "relative_energy_kcal_per_mol": 0.84}
{"conformer": "5", "shape": "F1-C2-O5-C6 -179°; C2-O5-C6-N7 93°; N7-C8-C9-Cl10 72°", "relative_energy_kcal_per_mol": 1.20}

### CC#CCNC(=O)CCO

{"conformer": "1", "shape": "C3-C4-N5-C6 -177°; C4-N5-C6-O7 -3°; N5-C6-C8-C9 162°; C6-C8-C9-O10 65°; C8-C9-O10-H21 -60°; hydrogen bond O10-H···O7 2.04 Å", "relative_energy_kcal_per_mol": 0.00}
{"conformer": "2", "shape": "C3-C4-N5-C6 178°; C4-N5-C6-O7 2°; N5-C6-C8-C9 -161°; C6-C8-C9-O10 -65°; C8-C9-O10-H21 59°; hydrogen bond O10-H···O7 2.03 Å", "relative_energy_kcal_per_mol": 0.00}
{"conformer": "3", "shape": "C3-C4-N5-C6 -177°; C4-N5-C6-O7 -2°; N5-C6-C8-C9 168°; C6-C8-C9-O10 64°; C8-C9-O10-H21 -62°; hydrogen bond O10-H···O7 2.05 Å", "relative_energy_kcal_per_mol": 0.03}
{"conformer": "4", "shape": "C3-C4-N5-C6 -114°; C4-N5-C6-O7 -4°; N5-C6-C8-C9 -155°; C6-C8-C9-O10 -66°; C8-C9-O10-H21 57°; hydrogen bond O10-H···O7 2.01 Å", "relative_energy_kcal_per_mol": 0.44}
{"conformer": "5", "shape": "C3-C4-N5-C6 175°; C4-N5-C6-O7 -1°; N5-C6-C8-C9 39°; C6-C8-C9-O10 -71°; C8-C9-O10-H21 178°; hydrogen bond N5-H···O10 2.05 Å", "relative_energy_kcal_per_mol": 1.92}

### C=C(C)CC(=S)OC

{"conformer": "1", "shape": "C1-C2-C4-C5 -113°; C2-C4-C5-S6 -107°; C4-C5-O7-C8 -179°", "relative_energy_kcal_per_mol": 0.00}
{"conformer": "2", "shape": "C1-C2-C4-C5 -111°; C2-C4-C5-S6 91°; C4-C5-O7-C8 177°", "relative_energy_kcal_per_mol": 0.30}
{"conformer": "3", "shape": "C1-C2-C4-C5 -6°; C2-C4-C5-S6 98°; C4-C5-O7-C8 178°", "relative_energy_kcal_per_mol": 0.61}
{"conformer": "4", "shape": "C1-C2-C4-C5 -8°; C2-C4-C5-S6 100°; C4-C5-O7-C8 -6°", "relative_energy_kcal_per_mol": 7.49}

### O=C(CC1CC1)[C@H](O)C(F)F

{"conformer": "1", "shape": "O1-C2-C3-C4 -104°; C2-C3-C4-C5 -89°; O1-C2-C7-O8 4°; C2-C7-O8-H20 -6°; C2-C7-C9-F10 -77°; hydrogen bond O8-H···O1 1.95 Å", "relative_energy_kcal_per_mol": 0.00}
{"conformer": "2", "shape": "O1-C2-C3-C4 20°; C2-C3-C4-C5 89°; O1-C2-C7-O8 19°; C2-C7-O8-H20 -16°; C2-C7-C9-F10 -174°; hydrogen bond O8-H···O1 2.01 Å", "relative_energy_kcal_per_mol": 1.40}
{"conformer": "3", "shape": "O1-C2-C3-C4 -136°; C2-C3-C4-C5 143°; O1-C2-C7-O8 7°; C2-C7-O8-H20 -6°; C2-C7-C9-F10 -174°; hydrogen bond O8-H···O1 1.95 Å", "relative_energy_kcal_per_mol": 1.44}
{"conformer": "4", "shape": "O1-C2-C3-C4 -23°; C2-C3-C4-C5 -86°; O1-C2-C7-O8 4°; C2-C7-O8-H20 -3°; C2-C7-C9-F10 -59°; hydrogen bond O8-H···O1 1.95 Å", "relative_energy_kcal_per_mol": 1.61}
{"conformer": "5", "shape": "O1-C2-C3-C4 -15°; C2-C3-C4-C5 42°; O1-C2-C7-O8 0°; C2-C7-O8-H20 -3°; C2-C7-C9-F10 -75°; hydrogen bond O8-H···O1 1.94 Å", "relative_energy_kcal_per_mol": 2.28}